**Computed bonds broken and formed (isolated molecules, 298.15 K, bond dissociation enthalpies in kJ/mol, ±2 kJ/mol)**

C=CC1CCC(=O)N1 + bromine (BrBr) -> O=C1CCC(Br)N1 + C=CBr; broken C-C in C=CC1CCC(=O)N1 397.8, Br-Br in bromine (BrBr) 192.5; formed C-Br in O=C1CCC(Br)N1 280.7, C-Br in C=CBr 333.9; ΔH 590.3 - 614.6 = -24.3 kJ/mol

CC(C)C1CCC(=O)N1 + chlorine (ClCl) -> chloromethane (CCl) + CC(Cl)C1CCC(=O)N1; broken C-C in CC(C)C1CCC(=O)N1 371.5, Cl-Cl in chlorine (ClCl) 242.0; formed C-Cl in chloromethane (CCl) 349.7, C-Cl in CC(Cl)C1CCC(=O)N1 358.7; ΔH 613.5 - 708.4 = -94.9 kJ/mol